Computed enthalpies of isomers (gas phase, 298.15 K, ±0.8 kJ/mol)

C5H7F2NO2:

{"isomer": "NC(=O)/C=C(/O)CC(F)F", "enthalpy_above_the_lowest_of_these_kj_per_mol": 39}
{"isomer": "NC(=O)/C=C(\\O)CC(F)F", "enthalpy_above_the_lowest_of_these_kj_per_mol": 0}

C5H8F3NO:

{"isomer": "OCC/C=N\\CC(F)(F)F", "enthalpy_above_the_lowest_of_these_kj_per_mol": 22}
{"isomer": "OCC/C=N/CC(F)(F)F", "enthalpy_above_the_lowest_of_these_kj_per_mol": 0}

C17H18N2O3:

{"isomer": "NC(=O)[C@@H]1CCCC[C@@H]1OC(=O)c1cccc2cnccc12", "enthalpy_above_the_lowest_of_these_kj_per_mol": 2}
{"isomer": "NC(=O)[C@@H]1CCCC[C@H]1OC(=O)c1cccc2cnccc12", "enthalpy_above_the_lowest_of_these_kj_per_mol": 0}